# Geometry (computed, isolated molecules, Å, at the energy minimum)

26
C9H16Si
H -0.728 0.106 -2.650
C 0.220 -1.180 -1.272
H -0.378 0.986 0.305
H -2.544 4.560 -1.656
H 0.351 -1.906 -2.071
H -0.124 -2.062 2.639
C -1.310 2.199 -1.127
Si 0.877 -1.662 0.412
H -0.962 -0.742 1.824
C 1.620 -3.367 0.240
H 3.014 -0.421 0.246
H -1.287 -2.407 1.357
H -1.284 3.202 0.790
H 2.431 -3.371 -0.490
H 1.817 0.542 1.105
H -2.416 5.233 0.060
C -0.400 -0.033 -1.623
H -1.621 2.295 -2.163
H 2.627 -0.790 1.928
C -2.220 4.429 -0.632
C -0.684 1.072 -0.732
C -0.502 -1.719 1.674
C -1.598 3.308 -0.243
H 2.026 -3.714 1.191
C 2.203 -0.469 0.975
H 0.872 -4.090 -0.087

Structure: C=C/C=C/C=C\[Si](C)(C)C

20
C4H10BNO3S
H -0.215 -1.537 1.180
H -1.436 -1.769 -1.974
S 0.165 1.695 -2.940
H 0.697 2.386 -1.926
H 0.225 -1.340 -2.429
B 0.837 -0.151 2.532
O -0.081 1.550 0.400
H 1.435 -0.698 4.284
H -1.844 0.490 -2.627
H -1.642 1.721 -1.361
H 0.513 1.662 2.097
C 0.463 -0.688 1.083
C -0.484 -1.395 -1.600
H -0.105 -2.089 -0.861
C -1.145 0.942 -1.927
H 1.374 -1.099 0.636
N -0.673 -0.079 -1.022
O 1.208 -1.097 3.442
C -0.106 0.343 0.140
O 0.813 1.154 2.872

Structure: CN(CS)C(=O)CB(O)O

15
C4H6ClNO3
H -0.932 0.404 -2.846
H 1.153 1.543 -0.203
C 0.032 0.066 -0.423
C -0.191 -0.314 1.015
O 1.185 1.502 1.859
O -0.659 -0.809 -1.197
H 0.652 0.672 3.902
H -1.262 -0.316 1.221
C -0.532 -0.570 -2.585
H 0.504 -0.651 -2.895
O 0.197 0.089 3.281
H 0.132 -1.345 1.165
N 0.711 0.997 -0.936
Cl -1.474 -1.811 -3.407
C 0.484 0.543 2.049

Structure: N=C(CC(=O)O)OCCl

20
C7H9FO3
O -2.537 -2.187 0.260
H -0.212 1.894 -1.022
H 0.413 1.068 -3.348
C 1.166 1.185 -2.567
H 1.553 -0.547 -0.509
F 2.098 0.177 -2.726
H -0.159 -1.972 0.944
O 1.335 -0.512 3.045
H -0.969 -1.202 2.280
C 0.538 1.135 -1.217
O -2.470 0.038 0.026
H -3.362 -2.034 -0.219
H 1.886 1.141 2.044
C 0.821 0.223 -0.291
H 1.677 2.137 -2.722
C 1.210 0.273 2.138
C 0.157 0.173 1.056
C -0.699 -1.071 1.231
H -0.475 1.061 1.157
C -1.972 -0.978 0.439

Structure: O=C[C@@H](/C=C/CF)CC(=O)O